# Bond dissociation enthalpy by substituent, calculated (gas phase, 298.15 K, ±0.5 kcal/mol)

substituent: molecule, product, bond dissociation enthalpy (kcal/mol)
- vinyl: C=CCC(O)CC(F)(F)F, [CH2]C=C + O[CH]CC(F)(F)F, 72.6
- ethynyl: C#CCC(O)CC(F)(F)F, C#C[CH2] + O[CH]CC(F)(F)F, 76.4
- carboxy: O=C(O)CC(O)CC(F)(F)F, [CH2]C(=O)O + O[CH]CC(F)(F)F, 84.5
- methyl: CCC(O)CC(F)(F)F, [CH2]C + O[CH]CC(F)(F)F, 86.6
- phosphonooxy: O=P(O)(O)OCC(O)CC(F)(F)F, [CH2]OP(=O)(O)O + O[CH]CC(F)(F)F, 88.9

- vinyl: C=CCC#CCC, C=C[CH]C#CCC + [H], 78.4
- acetyl: CCC#CCC(C)=O, CCC#C[CH]C(C)=O + [H], 82.6
- methoxy: CCC#CCOC, CCC#C[CH]OC + [H], 85.5
- bromo: CCC#CCBr, CCC#C[CH]Br + [H], 88.0
- tert-butyl: CCC#CCC(C)(C)C, CCC#C[CH]C(C)(C)C + [H], 89.7

- vinyl: C=Cc1cccc2ccc([N+](=O)[O-])cc12, C=Cc1cccc2[c]cc([N+](=O)[O-])cc12 + [H], 113.7
- H: O=[N+]([O-])c1ccc2ccccc2c1, O=[N+]([O-])c1c[c]c2ccccc2c1 + [H], 113.8
- formyl: O=Cc1cccc2ccc([N+](=O)[O-])cc12, O=Cc1cccc2[c]cc([N+](=O)[O-])cc12 + [H], 113.8
- acetoxy: CC(=O)Oc1cccc2ccc([N+](=O)[O-])cc12, CC(=O)Oc1cccc2[c]cc([N+](=O)[O-])cc12 + [H], 113.9
- nitro: O=[N+]([O-])c1ccc2cccc([N+](=O)[O-])c2c1, O=[N+]([O-])c1c[c]c2cccc([N+](=O)[O-])c2c1 + [H], 114.1